Calculated conformers of c1cncc(C[C@@H]2C[C@@H]3CCCC[C@H]3N2)c1 (gas phase, atoms numbered as in the SMILES, hydrogens last, machine-learned potential, ±0.1 kcal/mol)

conformer: shape, relative energy (kcal/mol)
1: C4-C5-C6-C7 -100°; C5-C6-C7-C8 64°, 0.00
2: C4-C5-C6-C7 80°; C5-C6-C7-C8 63°, 0.49
3: C4-C5-C6-C7 81°; C5-C6-C7-C8 65°, 0.51
4: C4-C5-C6-C7 95°; C5-C6-C7-C8 -175°, 0.68
5: C4-C5-C6-C7 -86°; C5-C6-C7-C8 -174°, 1.12